Bonds broken and formed (calculated, isolated molecules, 298.15 K, bond dissociation enthalpies in kJ/mol, machine-learned potential, ±2 kJ/mol)

COC(=O)c1cscc1C1CC1 + hydrogen chloride (Cl) → COC(=O)c1cscc1C1CC1Cl + hydrogen ([H][H]): ΔH 65.8 kJ/mol
  broken: C-H in COC(=O)c1cscc1C1CC1 453.6, Cl-H in hydrogen chloride (Cl) 431.1
  formed: C-Cl in COC(=O)c1cscc1C1CC1Cl 383.5, H-H in hydrogen ([H][H]) 435.4